**Enthalpies of isomers, calculated (gas phase, 298.15 K)**

**C14H15O3P (±0.03 eV)**

isomer: ΔH relative to the lowest isomer listed (eV)
- CP(C)[C@H](c1ccccc1)c1coc(C(=O)O)c1: 3.484
- COP(=O)(OC)c1ccc(-c2ccccc2)cc1: 1.022
- O=P(O)(O)c1cccc(CCc2ccccc2)c1: 0.000

**C10H18N2O (±0.01 eV)**

- NC(=O)N1CC[C@H]2CCCC[C@H]2C1: 0.057
- NC(=O)N1CC[C@H]2CCCC[C@@H]2C1: 0.000

**C7H11FO (±0.008 eV)**

- C=C(CC)CO/C=C/F: 0.023
- C=C(CC)CO/C=C\F: 0.000

**C11H10F3N3O5S (±0.04 eV)**

- COc1c(S(=O)(=O)[C@H]2COCO2)cc(C(F)(F)F)c2nn[nH]c12: 0.672
- CC(C)(C)Oc1nsc(OC(F)(F)F)c1OC(=O)c1ncno1: 0.000

**C11H17N5O2 (±0.012 eV)**

- CN[C@H](C)[C@@H]1CCN(C(=O)Oc2cncnn2)C1: 0.008
- CN[C@H](C)[C@H]1CCN(C(=O)Oc2cncnn2)C1: 0.000

**C10H14O3S (±0.01 eV)**

- CC(=O)C/C=C/C=C\C=C/S(C)(=O)=O: 0.189
- CC(=O)C/C=C/C=C/C=C\S(C)(=O)=O: 0.086
- CC(=O)C/C=C/C=C\C=C\S(C)(=O)=O: 0.053
- CC(=O)C/C=C/C=C/C=C/S(C)(=O)=O: 0.000